# Computed conformers (gas phase, atoms numbered as in the SMILES, hydrogens last, machine-learned potential, ±0.4 kJ/mol)

## COC(=O)OC(=O)CC(=O)O

conformer: shape, relative energy (kJ/mol)
1: C1-O2-C3-O4 -4°; O2-C3-O5-C6 -74°; C3-O5-C6-O7 -5°; O5-C6-C8-C9 -75°; C6-C8-C9-O10 -9°, 0.00
2: C1-O2-C3-O4 -4°; O2-C3-O5-C6 -81°; C3-O5-C6-O7 -1°; O5-C6-C8-C9 -175°; C6-C8-C9-O10 -103°, 0.44
3: C1-O2-C3-O4 1°; O2-C3-O5-C6 -140°; C3-O5-C6-O7 20°; O5-C6-C8-C9 -170°; C6-C8-C9-O10 -105°, 1.26
4: C1-O2-C3-O4 -1°; O2-C3-O5-C6 156°; C3-O5-C6-O7 -25°; O5-C6-C8-C9 -70°; C6-C8-C9-O10 -7°, 1.41
5: C1-O2-C3-O4 1°; O2-C3-O5-C6 -165°; C3-O5-C6-O7 -150°; O5-C6-C8-C9 152°; C6-C8-C9-O10 -158°; hydrogen bond O11-H···O7 1.79 Å, 6.14

## CP(C)OC(=O)CC(=O)O

1: C1-P2-O4-C5 -178°; P2-O4-C5-O6 8°; O4-C5-C7-C8 -178°; C5-C7-C8-O9 179°; C7-C8-O10-H19 0°; hydrogen bond O10-H···O6 1.74 Å, 0.00
2: C1-P2-O4-C5 -73°; P2-O4-C5-O6 0°; O4-C5-C7-C8 -79°; C5-C7-C8-O9 -1°; C7-C8-O10-H19 179°, 1.73
3: C1-P2-O4-C5 -177°; P2-O4-C5-O6 8°; O4-C5-C7-C8 -174°; C5-C7-C8-O9 -103°; C7-C8-O10-H19 -177°, 4.14
4: C1-P2-O4-C5 179°; P2-O4-C5-O6 -12°; O4-C5-C7-C8 -73°; C5-C7-C8-O9 -8°; C7-C8-O10-H19 178°, 4.38
5: C1-P2-O4-C5 -78°; P2-O4-C5-O6 8°; O4-C5-C7-C8 34°; C5-C7-C8-O9 -115°; C7-C8-O10-H19 -179°, 4.39

## C[S@](=O)OC(=O)CC(=O)O

1: C1-S2-O4-C5 -79°; S2-O4-C5-O6 1°; O4-C5-C7-C8 -80°; C5-C7-C8-O9 -3°; C7-C8-O10-H16 179°, 0.00
2: C1-S2-O4-C5 -83°; S2-O4-C5-O6 16°; O4-C5-C7-C8 80°; C5-C7-C8-O9 4°; C7-C8-O10-H16 -179°, 4.00
3: C1-S2-O4-C5 -82°; S2-O4-C5-O6 12°; O4-C5-C7-C8 -173°; C5-C7-C8-O9 -102°; C7-C8-O10-H16 -177°, 4.36

## CSOC(=O)CC(=O)O

1: C1-S2-O3-C4 -72°; S2-O3-C4-O5 -1°; O3-C4-C6-C7 -80°; C4-C6-C7-O8 -3°; C6-C7-O9-H15 179°, 0.00
2: C1-S2-O3-C4 -74°; S2-O3-C4-O5 6°; O3-C4-C6-C7 179°; C4-C6-C7-O8 -179°; C6-C7-O9-H15 -1°; hydrogen bond O9-H···O5 1.76 Å, 2.40
3: C1-S2-O3-C4 73°; S2-O3-C4-O5 -3°; O3-C4-C6-C7 58°; C4-C6-C7-O8 -138°; C6-C7-O9-H15 179°, 3.55
4: C1-S2-O3-C4 -74°; S2-O3-C4-O5 8°; O3-C4-C6-C7 50°; C4-C6-C7-O8 -130°; C6-C7-O9-H15 -180°, 4.43

## O=C(O)CC(=O)OB(O)O

1: O1-C2-O3-H11 0°; O1-C2-C4-C5 -7°; C2-C4-C5-O6 104°; C4-C5-O7-B8 175°; C5-O7-B8-O9 1°; hydrogen bond O9-H···O6 1.90 Å, 0.00
2: O1-C2-O3-H11 0°; O1-C2-C4-C5 -5°; C2-C4-C5-O6 106°; C4-C5-O7-B8 175°; C5-O7-B8-O9 3°; hydrogen bond O9-H···O6 1.92 Å, 5.19
3: O1-C2-O3-H11 1°; O1-C2-C4-C5 -126°; C2-C4-C5-O6 -132°; C4-C5-O7-B8 -179°; C5-O7-B8-O9 -1°; hydrogen bond O9-H···O6 1.92 Å, 6.28
4: O1-C2-O3-H11 0°; O1-C2-C4-C5 -56°; C2-C4-C5-O6 -75°; C4-C5-O7-B8 -31°; C5-O7-B8-O9 -24°; hydrogen bond O9-H···O1 1.82 Å, 25.87

## O=C(O)CC(=O)OC(F)F

1: O1-C2-O3-H11 0°; O1-C2-C4-C5 3°; C2-C4-C5-O6 -99°; C4-C5-O7-C8 -175°; C5-O7-C8-F9 158°, 0.00
2: O1-C2-O3-H11 1°; O1-C2-C4-C5 -142°; C2-C4-C5-O6 -122°; C4-C5-O7-C8 -178°; C5-O7-C8-F9 155°, 2.71
3: O1-C2-O3-H11 -179°; O1-C2-C4-C5 179°; C2-C4-C5-O6 -1°; C4-C5-O7-C8 180°; C5-O7-C8-F9 83°; hydrogen bond O3-H···O6 1.79 Å, 5.72
4: O1-C2-O3-H11 0°; O1-C2-C4-C5 38°; C2-C4-C5-O6 50°; C4-C5-O7-C8 -178°; C5-O7-C8-F9 150°, 6.79